# Electron affinities of radicals, computed (isolated molecules, 298.15 K, machine-learned potential, ±2 kJ/mol)

radical: anion, electron affinity (kJ/mol)
CC(C)N1CCOC(C([NH])=O)C1: CC(C)N1CCOC(C([NH-])=O)C1, 284.1